Bonds broken and formed (computed, isolated molecules, 298.15 K, bond dissociation enthalpies in kJ/mol, from a machine-learned potential, ±3 kJ/mol)

COC(=O)c1cccc2cc(C(N)=O)[nH]c12 + CCl (chloromethane) → COC(=O)c1cccc2cc(C)[nH]c12 + NC(=O)Cl
Broken: C-C in COC(=O)c1cccc2cc(C(N)=O)[nH]c12 458.2, C-Cl in CCl (chloromethane) 349.7
Formed: C-C in COC(=O)c1cccc2cc(C)[nH]c12 467.5, C-Cl in NC(=O)Cl 353.2
ΔH = 807.9 - 820.7 = -12.8 kJ/mol

C=CC(CN)N=C=O + S (hydrogen sulfide) → NCS + C=CCN=C=O
Broken: C-C in C=CC(CN)N=C=O 270.1, S-H in S (hydrogen sulfide) 380.5
Formed: C-S in NCS 288.9, C-H in C=CCN=C=O 331.9
ΔH = 650.6 - 620.8 = 29.8 kJ/mol

CC(=O)CC(=N)OCCc1ccccc1 + CCl (chloromethane) → C (methane) + CC(=O)C(Cl)C(=N)OCCc1ccccc1
Broken: H-C in CC(=O)CC(=N)OCCc1ccccc1 376.0, C-Cl in CCl (chloromethane) 349.7
Formed: H-C in C (methane) 438.0, C-Cl in CC(=O)C(Cl)C(=N)OCCc1ccccc1 292.2
ΔH = 725.7 - 730.2 = -4.5 kJ/mol